# Vibrations (calculated, isolated molecules, harmonic)

## C=C[C@H]1C[C@H]1NN, C5H10N2

Harmonic vibrations (cm^-1): 73, 138, 198, 243, 305, 324, 409, 452, 572, 702, 775, 825, 827, 883, 919, 969, 991, 1022, 1028, 1060, 1065, 1136, 1177, 1182, 1217, 1249, 1309, 1321, 1357, 1417, 1471, 1483, 1507, 1687, 1689, 3072, 3145, 3150, 3165, 3174, 3238, 3245, 3424, 3538, 3552
Zero-point energy: 93.9 kcal/mol
Entropy at 298.15 K (vibrations below 60 cm^-1 counted as 60): 356.5 J/(mol K)
Rotational constants (GHz): 3.750, 2.066, 1.493

## C=C[C@H]1C[C@]2(B(O)O)CCC[C@H](/N=N\c3cnsc3S)[C@@H]2S1, C13H18BN3O2S3

Harmonic vibrations (cm^-1): 23, 32, 39, 50, 69, 74, 86, 97, 109, 142, 166, 176, 201, 214, 228, 258, 280, 284, 303, 314, 320, 343, 352, 383, 425, 435, 463, 466, 474, 499, 509, 535, 553, 564, 592, 610, 637, 643, 690, 719, 722, 740, 749, 794, 800, 871, 885, 891, 901, 913, 931, 937, 940, 947, 970, 978, 1004, 1015, 1022, 1034, 1038, 1068, 1084, 1098, 1109, 1128, 1157, 1169, 1179, 1218, 1231, 1241, 1262, 1288, 1296, 1300, 1313, 1320, 1334, 1339, 1348, 1358, 1376, 1382, 1400, 1401, 1408, 1414, 1460, 1485, 1487, 1494, 1503, 1542, 1576, 1687, 2620, 3006, 3019, 3037, 3039, 3047, 3067, 3082, 3088, 3091, 3097, 3101, 3142, 3151, 3194, 3238, 3858, 3866
Zero-point energy: 193.9 kcal/mol
Entropy at 298.15 K (vibrations below 60 cm^-1 counted as 60): 643.9 J/(mol K)
Rotational constants (GHz): 0.309, 0.195, 0.169

## C=C[C@H]1C[C@]2(B(O)O)CCC[C@@H](/N=N\c3cnsc3S)[C@@H]2S1, C13H18BN3O2S3

Harmonic vibrations (cm^-1): 24, 28, 51, 67, 70, 76, 86, 102, 118, 150, 162, 181, 207, 216, 256, 274, 280, 292, 307, 308, 330, 330, 364, 383, 425, 434, 468, 480, 498, 507, 513, 520, 557, 583, 600, 619, 641, 673, 684, 703, 721, 745, 776, 792, 807, 848, 877, 882, 890, 898, 928, 936, 948, 967, 973, 994, 1015, 1016, 1033, 1038, 1057, 1066, 1088, 1093, 1096, 1132, 1146, 1167, 1169, 1218, 1233, 1237, 1263, 1287, 1290, 1298, 1319, 1326, 1337, 1340, 1355, 1362, 1384, 1389, 1396, 1408, 1412, 1414, 1460, 1482, 1488, 1497, 1508, 1545, 1579, 1687, 2655, 3011, 3033, 3043, 3045, 3060, 3067, 3068, 3074, 3086, 3087, 3098, 3144, 3156, 3196, 3240, 3834, 3885
Zero-point energy: 194.4 kcal/mol
Entropy at 298.15 K (vibrations below 60 cm^-1 counted as 60): 638.9 J/(mol K)
Rotational constants (GHz): 0.315, 0.172, 0.154

## C=C[C@H]1C[C@]2(C(=O)O)CCN[C@H]2N1, C9H14N2O2

Harmonic vibrations (cm^-1): 51, 81, 97, 121, 180, 221, 267, 302, 332, 352, 381, 401, 471, 560, 576, 632, 651, 694, 720, 769, 786, 808, 821, 876, 906, 922, 951, 961, 982, 1003, 1012, 1015, 1027, 1043, 1074, 1100, 1124, 1183, 1201, 1212, 1217, 1231, 1271, 1272, 1298, 1303, 1317, 1323, 1345, 1356, 1376, 1390, 1418, 1467, 1478, 1492, 1498, 1508, 1516, 1695, 1814, 2944, 3023, 3068, 3072, 3078, 3123, 3129, 3144, 3156, 3156, 3214, 3240, 3491, 3542
Zero-point energy: 145.6 kcal/mol
Entropy at 298.15 K (vibrations below 60 cm^-1 counted as 60): 438.6 J/(mol K)
Rotational constants (GHz): 1.443, 0.633, 0.559